# Calculated reaction enthalpies from bond strengths (isolated molecules, 298.15 K, bond dissociation enthalpies in kJ/mol, ±2 kJ/mol)

O=P(O)(O)c1ncccc1S + CCl → COP(=O)(O)c1ncccc1S + Cl; broken O-H in O=P(O)(O)c1ncccc1S 482.7, C-Cl in CCl 349.7; formed O-C in COP(=O)(O)c1ncccc1S 382.5, H-Cl in Cl 431.1; ΔH 832.4 - 813.6 = 18.8 kJ/mol